# Tautomers (calculated, gas phase, 298.15 K, from a machine-learned potential, ±0.5 kcal/mol)

tautomer A,tautomer B,ΔH (A to B) (kcal/mol),ΔG (A to B) (kcal/mol)
C=CC=CC(=O)C(F)F,C=CC=CC(O)=C(F)F,13.7,14.1
CC(C)c1ncc([N+](=O)[O-])cn1,CC(C)=C1N=CC([N+](=O)[O-])C=N1,24.3,23.8
CC(C)c1ncc([N+](=O)[O-])cn1,CC(C)=C1N=CC(=[N+]([O-])O)C=N1,21.6,21.2
NC(=O)C(Br)CCC=O,N=C(O)C(Br)CC=CO,17.7,18.8
NC(=O)C(Br)CCC=O,NC(=O)C(Br)CC=CO,9.3,9.0
NC(=O)C(Br)CCC=O,NC(O)=C(Br)CCC=O,17.6,18.4
NC(=O)C(Br)CCC=O,NC(O)=C(Br)CC=CO,28.8,29.3
CC(CC(N)=O)c1ccccc1,CC(CC(=N)O)c1ccccc1,11.9,12.1
CC(CC(N)=O)c1ccccc1,CC(C=C(N)O)c1ccccc1,23.2,23.3
CN(C)c1ccc2nc(C3CC3)[nH]c2c1,CN(C)c1ccc2[nH]c(C3CC3)nc2c1,-0.2,0.0
CC(N)C(=O)NCS(C)(=O)=O,CC(N)C(O)=NCS(C)(=O)=O,13.3,13.4
CC(N)C(=O)NCS(C)(=O)=O,C=C(N)C(O)NCS(C)(=O)=O,28.2,28.4
CC(N)C(=O)NCS(C)(=O)=O,CC(=N)C(O)NCS(C)(=O)=O,20.9,20.7
CC(N)C(=O)NCS(C)(=O)=O,CC(N)=C(O)NCS(C)(=O)=O,23.6,24.0
CC(=O)c1cc(Br)cc(CN)c1,C=C(O)c1cc(Br)cc(CN)c1,12.4,12.7